## Calculated proton affinities (gas phase, 298.15 K, from a machine-learned potential, ±2 kJ/mol)

### CCCCC(Cl)CN

ion formed: atom | proton affinity (kJ/mol)
CCCCC(Cl)C[NH3+]: N | 913

### CSC(O)C(=O)OCC(N)=O

CSC(O)C(=O)OCC(N)=[OH+]: O | 859
C[SH+]C(O)C(=O)OCC(N)=O: S | 853

### CC(C)(Cl)CC=O

CC(C)(Cl)CC=[OH+]: O | 807

### CC(=O)NC1CN(N(C)C)CCO1

CC(=O)NC1C[NH+](N(C)C)CCO1: N | 991
CC(=O)NC1CN([NH+](C)C)CCO1: N | 944

### N#Cc1ccc(CSCCCl)cc1

N#Cc1ccc(C[SH+]CCCl)cc1: S | 821
[NH+]#Cc1ccc(CSCCCl)cc1: N | 816

### CCOc1cc(CNc2ccc3sccc3c2)cc2onnc12

CCOc1cc(C[NH2+]c2ccc3sccc3c2)cc2onnc12: N | 928
CCOc1cc(CNc2ccc3sccc3c2)cc2on[nH+]c12: N | 870
CCOc1cc(CNc2ccc3sccc3c2)cc2o[nH+]nc12: N | 842
CC[OH+]c1cc(CNc2ccc3sccc3c2)cc2onnc12: O | 789